# Conformers of CCCCC1CCC1, computed (gas phase, atoms numbered as in the SMILES, hydrogens last, ±0.4 kJ/mol)

conformer,shape,relative energy (kJ/mol)
1,C1-C2-C3-C4 -179°; C2-C3-C4-C5 -180°; C3-C4-C5-C6 68°,0.00
2,C1-C2-C3-C4 177°; C2-C3-C4-C5 68°; C3-C4-C5-C6 67°,2.04
3,C1-C2-C3-C4 -59°; C2-C3-C4-C5 -60°; C3-C4-C5-C6 -64°,3.23
4,C1-C2-C3-C4 -180°; C2-C3-C4-C5 -180°; C3-C4-C5-C6 75°,3.38
5,C1-C2-C3-C4 177°; C2-C3-C4-C5 69°; C3-C4-C5-C6 -77°,4.03